Electron affinities of radicals (calculated, isolated molecules, 298.15 K, from a machine-learned potential, ±0.02 eV)

radical                        anion                           electron affinity (eV)
C=CCNC(=O)[CH]C(C)C            C=CCNC(=O)[CH-]C(C)C            1.545
CC(=O)CCC(=N[O])C1CO1          CC(=O)CCC(=N[O-])C1CO1          2.057
CC(=O)[CH]CC(=NO)C1CO1         CC(=O)[CH-]CC(=NO)C1CO1         2.130
[CH2]C(=O)CCC(=NO)C1CO1        [CH2-]C(=O)CCC(=NO)C1CO1        2.142
CSCN(C)C(=O)[CH]c1ccc(C#N)cc1  CSCN(C)C(=O)[CH-]c1ccc(C#N)cc1  2.667
C=CC[N]C(=O)CC(C)C             C=CC[N-]C(=O)CC(C)C             2.868